**Vibrations, computed (gas phase, harmonic)**

NCCNC(=O)NCO, C4H11N3O2:

Harmonic vibrations (cm^-1): 38, 85, 100, 138, 142, 228, 271, 285, 315, 398, 495, 522, 532, 593, 622, 754, 790, 831, 910, 932, 974, 1017, 1071, 1086, 1110, 1115, 1189, 1199, 1243, 1286, 1311, 1334, 1393, 1413, 1431, 1444, 1495, 1507, 1513, 1522, 1560, 1661, 1742, 3007, 3018, 3081, 3091, 3117, 3148, 3507, 3594, 3596, 3613, 3783
Zero-point energy: 455.5 kJ/mol
Entropy at 298.15 K (vibrations below 60 cm^-1 counted as 60): 414.5 J/(mol K)
Rotational constants (GHz): 4.688, 0.669, 0.624

NCNC(=O)NCC(N)=O, C4H10N4O2:

Harmonic vibrations (cm^-1): 41, 52, 109, 157, 178, 200, 266, 299, 311, 385, 420, 458, 506, 541, 597, 651, 680, 714, 770, 799, 859, 883, 902, 1000, 1037, 1054, 1138, 1153, 1194, 1250, 1279, 1319, 1354, 1365, 1410, 1447, 1472, 1480, 1528, 1600, 1630, 1646, 1740, 1765, 3021, 3063, 3083, 3156, 3506, 3516, 3522, 3600, 3648, 3702
Zero-point energy: 439.4 kJ/mol
Entropy at 298.15 K (vibrations below 60 cm^-1 counted as 60): 424.2 J/(mol K)
Rotational constants (GHz): 2.306, 0.780, 0.656

NCNC(=O)NCC=O, C4H9N3O2:

Harmonic vibrations (cm^-1): 21, 45, 111, 150, 182, 218, 301, 308, 320, 408, 560, 592, 677, 693, 710, 768, 813, 877, 887, 926, 1012, 1062, 1112, 1151, 1208, 1250, 1287, 1306, 1356, 1384, 1408, 1443, 1448, 1480, 1531, 1599, 1644, 1767, 1790, 2933, 3021, 3045, 3064, 3098, 3505, 3523, 3600, 3625
Zero-point energy: 390.1 kJ/mol
Entropy at 298.15 K (vibrations below 60 cm^-1 counted as 60): 406.8 J/(mol K)
Rotational constants (GHz): 2.199, 1.209, 0.954

NCNC(=O)NCS, C3H9N3OS:

Harmonic vibrations (cm^-1): 56, 66, 110, 114, 229, 269, 297, 342, 354, 435, 522, 549, 591, 681, 713, 777, 806, 884, 910, 1001, 1059, 1080, 1110, 1191, 1236, 1266, 1302, 1336, 1362, 1442, 1465, 1504, 1508, 1558, 1651, 1758, 2706, 3062, 3104, 3118, 3173, 3502, 3591, 3604, 3609
Zero-point energy: 364.9 kJ/mol
Entropy at 298.15 K (vibrations below 60 cm^-1 counted as 60): 404.3 J/(mol K)
Rotational constants (GHz): 4.927, 0.735, 0.718

O=C(NCBr)NCCO, C4H9BrN2O2:

Harmonic vibrations (cm^-1): 32, 62, 78, 113, 182, 210, 284, 302, 369, 473, 494, 498, 553, 593, 603, 651, 776, 814, 903, 960, 995, 1100, 1115, 1143, 1200, 1239, 1262, 1291, 1307, 1357, 1384, 1404, 1478, 1484, 1488, 1506, 1512, 1580, 1758, 3000, 3048, 3084, 3113, 3129, 3210, 3599, 3645, 3697
Zero-point energy: 383.3 kJ/mol
Entropy at 298.15 K (vibrations below 60 cm^-1 counted as 60): 427.0 J/(mol K)
Rotational constants (GHz): 2.777, 0.447, 0.407

O=C(NCC1CC1)NCC1CC1, C9H16N2O:

Harmonic vibrations (cm^-1): 24, 51, 62, 71, 86, 112, 177, 236, 263, 278, 303, 357, 361, 390, 447, 507, 606, 719, 774, 782, 786, 806, 827, 841, 854, 908, 924, 949, 960, 978, 1030, 1050, 1052, 1064, 1080, 1082, 1098, 1134, 1142, 1183, 1193, 1200, 1204, 1206, 1224, 1229, 1241, 1286, 1327, 1357, 1372, 1438, 1439, 1474, 1474, 1481, 1497, 1516, 1521, 1524, 1558, 1757, 3008, 3046, 3098, 3109, 3140, 3143, 3150, 3150, 3160, 3169, 3229, 3231, 3244, 3247, 3601, 3651
Zero-point energy: 647.5 kJ/mol
Entropy at 298.15 K (vibrations below 60 cm^-1 counted as 60): 478.8 J/(mol K)
Rotational constants (GHz): 2.812, 0.326, 0.321